Heats of reaction (computed, isolated molecules, 298.15 K, machine-learned potential, ±4 kJ/mol)

reaction: reaction enthalpy (kJ/mol); ΔG (kJ/mol)
C=Cc1ccc2cccc(NC(C)=O)c2c1 + ClCl = C=Cc1ccc2cc(Cl)cc(NC(C)=O)c2c1 + Cl: -122.8; -120.6
C=Cc1ccc2cccc(O)c2c1 + Br = CC(Br)c1ccc2cccc(O)c2c1: -68.4; -22.5
C=Cc1ccc2cccc(OC(C)=O)c2c1 + BrBr = CC(=O)Oc1cccc2ccc(C(Br)CBr)cc12: -110.3; -59.4
C=Cc1ccc2cccc(OC)c2c1 + BrBr = COc1cccc2ccc(C(Br)CBr)cc12: -111.4; -61.5
C=Cc1ccc2cccc(S(C)(=O)=O)c2c1 + O[N+](=O)[O-] = C=Cc1cc([N+](=O)[O-])c2cccc(S(C)(=O)=O)c2c1 + O: -106.6; -100.1
C=Cc1ccc2cccc(S)c2c1 + BrBr = Sc1cccc2ccc(C(Br)CBr)cc12: -110.7; -60.8